Conformers, calculated (gas phase, atoms numbered as in the SMILES, hydrogens last, ±0.1 kcal/mol)

CC(C)[C@@H]1CC[C@@H]2CCNCC[C@H]2N1:

conformer  shape                                                                         relative energy (kcal/mol)
1          C1-C2-C4-C5 -174°                                                             0.00
2          C1-C2-C4-C5 -51°                                                              0.25
3          C1-C2-C4-C5 -68°; C2 on C4 axial; C8 on C7 equatorial; C12 on C13 equatorial  0.68
4          C1-C2-C4-C5 58°                                                               0.82
5          C1-C2-C4-C5 -71°                                                              1.11

CC(C)[C@@H]1CC[C@H]2CCNCC[C@@H]2N1:

conformer  shape                                                                               relative energy (kcal/mol)
1          C1-C2-C4-C5 -57°; C2 on C4 equatorial; C8 on C7 equatorial; C12 on C13 equatorial   0.00
2          C1-C2-C4-C5 -173°; C2 on C4 equatorial; C8 on C7 equatorial; C12 on C13 equatorial  0.14
3          C1-C2-C4-C5 -173°; C2 on C4 equatorial; C8 on C7 equatorial; C12 on C13 equatorial  0.19
4          C1-C2-C4-C5 -51°; C2 on C4 equatorial; C8 on C7 equatorial; C12 on C13 equatorial   0.70
5          C1-C2-C4-C5 -164°; C2 on C4 equatorial; C8 on C7 equatorial; C12 on C13 equatorial  1.51

CC(C)[C@@H]1CC[C@H]2CCNCC[C@H]2N1:

conformer  shape                                                                          relative energy (kcal/mol)
1          C1-C2-C4-C5 -172°; C2 on C4 equatorial; C8 on C7 equatorial; C12 on C13 axial  0.00
2          C1-C2-C4-C5 -61°; C2 on C4 equatorial; C8 on C7 equatorial; C12 on C13 axial   0.41
3          C1-C2-C4-C5 70°; C2 on C4 equatorial; C8 on C7 equatorial; C12 on C13 axial    0.61
4          C1-C2-C4-C5 -65°; C2 on C4 equatorial; C8 on C7 equatorial; C12 on C13 axial   0.96
5          C1-C2-C4-C5 -177°                                                              2.55

CS[C@@H]1CC[C@@](C(C)C)([N+](=O)[O-])[C@H](C(C)=O)N1:

conformer  shape                                                                                                                                                              relative energy (kcal/mol)
1          C1-S2-C3-C4 15°; C5-C6-C7-C8 -162°; C5-C6-N10-O11 165°; C6-C13-C14-C15 168°; S2 on C3 axial; C7 on C6 equatorial; N10 on C6 axial; C14 on C13 axial                0.00
2          C1-S2-C3-C4 61°; C5-C6-C7-C8 -171°; C5-C6-N10-O11 156°; C6-C13-C14-C15 167°                                                                                        0.77
3          C1-S2-C3-C4 -172°; C5-C6-C7-C8 44°; C5-C6-N10-O11 55°; C6-C13-C14-C15 71°; S2 on C3 equatorial; C7 on C6 axial; N10 on C6 equatorial; C14 on C13 equatorial        1.54
4          C1-S2-C3-C4 58°; C5-C6-C7-C8 53°; C5-C6-N10-O11 42°; C6-C13-C14-C15 63°                                                                                            2.13
5          C1-S2-C3-C4 -170°; C5-C6-C7-C8 -179°; C5-C6-N10-O11 -116°; C6-C13-C14-C15 -155°; S2 on C3 equatorial; C7 on C6 axial; N10 on C6 equatorial; C14 on C13 equatorial  2.54